# Computed geometry (gas phase, Å, at the energy minimum)

26
C8H12F3NO2
C 1.9611 -0.2361 1.0210
F 1.5756 -2.4325 -3.3318
H 3.0370 -0.3406 1.1408
C 0.6270 -1.5737 -2.9393
H -0.0554 1.2867 -1.4826
H 0.2222 -1.5502 0.9356
H -1.6441 2.5763 2.1805
C 1.2800 -1.5842 0.6836
H -3.5494 0.4263 1.1171
H 1.5449 0.3332 1.8443
N -0.3610 1.2632 0.5452
H -3.0439 2.8731 1.1353
C 0.3130 0.9955 -0.5023
H 1.7233 -2.5073 1.0448
C 1.6065 0.2605 -0.4009
O 0.3850 -1.6366 -1.6267
C 1.4721 -1.2386 -0.7861
H 2.3756 0.8033 -0.9490
F -0.4847 -1.8615 -3.5890
F 1.0391 -0.3562 -3.3267
H 2.4058 -1.6284 -1.1883
C -2.9214 0.8550 1.8962
H -3.5381 1.0459 2.7742
C -2.2889 2.1414 1.4160
H -2.1536 0.1322 2.1641
O -1.5277 1.9534 0.2240

Structure: CCO/N=C/[C@H]1CC[C@H]1OC(F)(F)F